**Electron affinities of radicals, computed (gas phase, 298.15 K, ±0.6 kcal/mol)**

| radical | anion | electron affinity (kcal/mol) |
| --- | --- | --- |
| [CH2]C(=O)Nc1cncc(C(C)=O)c1 | [CH2-]C(=O)Nc1cncc(C(C)=O)c1 | 54.5 |
| [CH2]C(=O)c1cncc(NC(C)=O)c1 | [CH2-]C(=O)c1cncc(NC(C)=O)c1 | 55.2 |
| CC(=O)[N]c1cncc(C(C)=O)c1 | CC(=O)[N-]c1cncc(C(C)=O)c1 | 74.4 |